Calculated forces (kJ/mol/nm, ±9) and positions (nm), a distorted molecule. Atoms in the order of the SMILES, hydrogens last

N[C@H](C(=O)NCS)[C@@H]1CO1

Energy above the relaxed shape: 827.7 kJ/mol

20
forces, positions
N 2537 -6392 -1854 0.0680 0.1813 0.0187
C -614 8220 4072 -0.0434 0.1035 -0.0334
C -1031 -12480 2886 -0.1063 0.0217 0.0586
O 4937 5199 633 -0.2203 -0.0599 0.0428
N 1017 2619 -1889 -0.0024 -0.0441 0.1469
C 5820 2570 837 -0.0290 -0.1748 0.2110
S 250 -1426 -1462 -0.0040 -0.3148 0.1134
C -13136 -10169 7375 -0.0178 0.0783 -0.1675
C 5688 1815 5845 0.0856 0.0072 -0.2230
O 9376 10591 -11284 0.0466 0.1393 -0.2407
H 1240 754 -1954 0.1163 0.2221 -0.0539
H -2058 5014 4708 0.0461 0.2481 0.0740
H -89 -266 -2140 -0.1238 0.1846 -0.0086
H -4900 -1296 841 0.1161 -0.0064 0.1249
H -1705 -409 -1913 0.0521 -0.1764 0.3002
H -4075 354 1721 -0.1170 -0.1807 0.2549
H 250 62 438 -0.1050 -0.2950 0.0247
H -1321 -656 -1154 -0.1145 0.0478 -0.1993
H -827 -4460 -5491 0.0966 -0.0649 -0.2831
H -1358 356 -216 0.1837 0.0032 -0.1650